Calculated isomers (gas phase, 298.15 K, ±1.9 kJ/mol)

C6H13NOSi:

isomer,enthalpy above the lowest of these (kJ/mol)
C[Si](C)(C)/C=C\C(N)=O,0
C=NC(=O)C[Si](C)(C)C,44
C[Si](C)(C)[C@H](O)CC#N,49
CC(=O)/N=C/[Si](C)(C)C,55
C[Si](C)(C)C/N=C/C=O,96
C=CCCC(=O)NC[SiH3],163
C=CCN(C)C(=O)C[SiH3],173
CC(C)CC(=O)/N=C\[SiH3],180
O=CN(C[SiH3])CC1CC1,225
C=CC/C(=N\C[SiH3])OC,260
C=C[C@H]([SiH3])O/C=C\CN,322
O=N[C@H]([SiH3])CC1CCC1,429

C8H10N2S:

isomer,enthalpy above the lowest of these (kJ/mol)
NC(=S)NCc1ccccc1,0
CNc1ccc2c(c1)NCS2,66
CSC(=N)Cc1ccncc1,69
c1n[nH]c2c1[C@H]1CCC[C@H]1S2,97
CSc1ccc(C2CC2)nn1,211